## Reaction enthalpies from bond strengths (computed, isolated molecules, 298.15 K, bond dissociation enthalpies in kJ/mol, from a machine-learned potential, ±2 kJ/mol)

O=C(OCO)C(O)S + CCl → CO + O=C(OCO)C(S)Cl: ΔH 33.4 kJ/mol
  broken: O-C in O=C(OCO)C(O)S 332.4, C-Cl in CCl 349.7
  formed: O-C in CO 384.1, C-Cl in O=C(OCO)C(S)Cl 264.6

C=C(O)COC + ClCl → C=C(O)C(Cl)OC + Cl: ΔH -132.3 kJ/mol
  broken: C-H in C=C(O)COC 352.2, Cl-Cl in ClCl 242.0
  formed: C-Cl in C=C(O)C(Cl)OC 295.4, H-Cl in Cl 431.1

C=NCC#CC + ClCl → C=NCC#CCCl + Cl: ΔH -101.4 kJ/mol
  broken: C-H in C=NCC#CC 380.8, Cl-Cl in ClCl 242.0
  formed: C-Cl in C=NCC#CCCl 293.1, H-Cl in Cl 431.1

C=Cc1cc(O)on1 + CCl → C=Cc1cc(OC)on1 + Cl: ΔH 12.7 kJ/mol
  broken: O-H in C=Cc1cc(O)on1 327.8, C-Cl in CCl 349.7
  formed: O-C in C=Cc1cc(OC)on1 233.7, H-Cl in Cl 431.1

OCC=CCC(F)(F)F + CCl → CC(O)C=CCC(F)(F)F + Cl: ΔH -49.3 kJ/mol
  broken: C-H in OCC=CCC(F)(F)F 335.3, C-Cl in CCl 349.7
  formed: C-C in CC(O)C=CCC(F)(F)F 303.2, H-Cl in Cl 431.1